# Proton affinities of CS(=O)C1C2C=CC=CC21, calculated (isolated molecules, 298.15 K, from a machine-learned potential, ±0.5 kcal/mol)

| ion formed | atom | proton affinity (kcal/mol) |
| --- | --- | --- |
| CS(=[OH+])C1C2C=CC=CC21 | O | 215.9 |